Computed proton affinities (gas phase, 298.15 K, machine-learned potential, ±0.5 kcal/mol)

NC(=O)c1cc(CO)n[nH]1

ion formed: atom, proton affinity (kcal/mol)
- NC(=O)c1cc(CO)[nH+][nH]1: N, 218.1
- NC(=[OH+])c1cc(CO)n[nH]1: O, 204.1

NC(=O)c1cc(Cl)[nH]n1

- NC(=[OH+])c1cc(Cl)[nH]n1: O, 212.2
- NC(=O)c1cc(Cl)[nH][nH+]1: N, 207.2

NC(=O)c1cc(Cl)n[nH]1

- NC(=O)c1cc(Cl)[nH+][nH]1: N, 206.9
- NC(=[OH+])c1cc(Cl)n[nH]1: O, 197.7

NC(=O)c1cc(F)[nH]n1

- NC(=[OH+])c1cc(F)[nH]n1: O, 211.3
- NC(=O)c1cc(F)[nH][nH+]1: N, 206.1